A relaxed molecule: calculated positions (Å); atoms in the order of the SMILES, hydrogens last

{"atoms": ["N", "C", "C", "C", "O", "P", "O", "O", "O", "H", "H", "H", "H", "H", "H", "H", "H"],
 "positions": [[-1.06, 1.55, -0.3], [-1.42, 0.38, -1.15], [-1.48, -0.86, -0.31], [-0.38, -1.46, 0.14], [0.86, -0.99, -0.22], [1.78, -0.33, 0.92], [1.97, -1.18, 2.08], [3.09, -0.04, 0.1], [1.15, 1.06, 1.15], [-1.01, 2.38, -0.88], [-1.79, 1.71, 0.38], [-0.64, 0.28, -1.89], [-2.37, 0.53, -1.66], [-2.44, -1.28, -0.03], [-0.38, -2.33, 0.79], [3.77, -0.69, 0.31], [0.35, 1.28, 0.58]]}

Bonds of each atom but hydrogen, with their lengths:
N1: C2 1.49, H10 1.01, H11 1.01
C2: N1 1.49, C3 1.50, H12 1.08, H13 1.09
C3: C2 1.50, C4 1.33, H14 1.08
C4: C3 1.33, O5 1.37, H15 1.09
O5: C4 1.37, P6 1.61
P6: O5 1.61, O7 1.45, O8 1.57, O9 1.54
O7: P6 1.45
O8: P6 1.57, H16 0.96
O9: P6 1.54, H17 1.01

Double bonds: C3=C4, P6=O7

C3=C4 Z: C2 and O5 on the same side

SMILES: NC/C=C\OP(=O)(O)O